Computed effects of one substituent (gas phase, 298.15 K, ±0.02 eV)

Bond dissociation enthalpy

| substituent | molecule | product | bond dissociation enthalpy (eV) |
| --- | --- | --- | --- |
| 2-furyl | C=CCCC(=O)OC(C=C)c1ccco1 | C=[C]C(OC(=O)CCC=C)c1ccco1 + [H] | 4.786 |
| chloromethyl | C=CCCC(=O)OC(C=C)CCl | C=[C]C(CCl)OC(=O)CCC=C + [H] | 4.765 |
| carbamoyl | C=CCCC(=O)OC(C=C)C(N)=O | C=[C]C(OC(=O)CCC=C)C(N)=O + [H] | 4.831 |
| 4-aminophenyl | C=CCCC(=O)OC(C=C)c1ccc(N)cc1 | C=[C]C(OC(=O)CCC=C)c1ccc(N)cc1 + [H] | 4.754 |
| 2-oxopropyl | C=CCCC(=O)OC(C=C)CC(C)=O | C=[C]C(CC(C)=O)OC(=O)CCC=C + [H] | 4.732 |

| substituent | molecule | product | bond dissociation enthalpy (eV) |
| --- | --- | --- | --- |
| 2-thienyl | C=CCCOCc1cccs1 | [CH2]CC=C + [O]Cc1cccs1 | 3.805 |
| methylthio | C=CCCOCSC | [CH2]CC=C + CSC[O] | 3.706 |
| H | C=CCCOC | [CH2]CC=C + C[O] | 3.732 |
| isopropyl | C=CCCOCC(C)C | [CH2]CC=C + CC(C)C[O] | 3.735 |
| dimethylamino | C=CCCOCN(C)C | [CH2]CC=C + CN(C)C[O] | 3.712 |

Proton affinity

| substituent | molecule | product | proton affinity (eV) |
| --- | --- | --- | --- |
| isopropenyl | C=C(C)CC(O)(CCl)OC | C=C(C)CC(O)(CCl)[OH+]C | 8.652 |
| H | COC(C)(O)CCl | C[OH+]C(C)(O)CCl | 8.548 |
| dimethylphosphino | COC(O)(CCl)CP(C)C | C[OH+]C(O)(CCl)CP(C)C | 8.836 |
| nitro | COC(O)(CCl)C[N+](=O)[O-] | C[OH+]C(O)(CCl)C[N+](=O)[O-] | 8.319 |
| methoxymethyl | COCCC(O)(CCl)OC | COCCC(O)(CCl)[OH+]C | 9.125 |